Conformers (computed, isolated molecules, atoms numbered as in the SMILES, hydrogens last, from a machine-learned potential, ±0.004 eV)

C#C/C=C\c1cccc(C(C)=O)c1

conformer	shape	ΔE (eV)
1	C3-C4-C5-C6 -178°; C8-C9-C10-C11 180°	0.000
2	C3-C4-C5-C6 -1°; C8-C9-C10-C11 0°	0.021
3	C3-C4-C5-C6 -2°; C8-C9-C10-C11 -180°	0.028
4	C3-C4-C5-C6 -176°; C8-C9-C10-C11 0°	0.031

O=C(Oc1nnsn1)[C@]1(N(O)CCO)C[C@H]2COCO[C@H]2C1

conformer	shape	ΔE (eV)
1	O1-C2-O3-C4 -3°; C2-O3-C4-N5 -81°; O1-C2-C9-N10 -136°; C2-C9-N10-O11 -76°; C9-N10-O11-H23 65°; C15 on C16 axial; C22 on C21 equatorial	0.000
2	O1-C2-O3-C4 7°; C2-O3-C4-N5 81°; O1-C2-C9-N10 19°; C2-C9-N10-O11 -65°; C9-N10-O11-H23 66°; C15 on C16 axial; C22 on C21 equatorial; hydrogen bond O11-H···O1 2.06 Å; hydrogen bond O14-H···O11 2.07 Å	0.004
3	O1-C2-O3-C4 9°; C2-O3-C4-N5 70°; O1-C2-C9-N10 -142°; C2-C9-N10-O11 -179°; C9-N10-O11-H23 118°	0.159
4	O1-C2-O3-C4 1°; C2-O3-C4-N5 96°; O1-C2-C9-N10 -120°; C2-C9-N10-O11 50°; C9-N10-O11-H23 106°	0.166
5	O1-C2-O3-C4 0°; C2-O3-C4-N5 90°; O1-C2-C9-N10 -15°; C2-C9-N10-O11 -171°; C9-N10-O11-H23 -52°; C15 on C16 axial; C22 on C21 equatorial; hydrogen bond O11-H···O20 1.91 Å; hydrogen bond O14-H···O11 1.97 Å	0.202

O=C(Oc1nnsn1)[C@]1(N(O)CCO)C[C@H]2COCO[C@@H]2C1

conformer	shape	ΔE (eV)
1	O1-C2-O3-C4 7°; C2-O3-C4-N5 79°; O1-C2-C9-N10 -108°; C2-C9-N10-O11 -73°; C9-N10-O11-H23 -117°; C15 on C16 equatorial; C22 on C21 equatorial	0.000
2	O1-C2-O3-C4 2°; C2-O3-C4-N5 94°; O1-C2-C9-N10 -140°; C2-C9-N10-O11 57°; C9-N10-O11-H23 -146°; C15 on C16 equatorial; C22 on C21 equatorial	0.068
3	O1-C2-O3-C4 -4°; C2-O3-C4-N5 -83°; O1-C2-C9-N10 -5°; C2-C9-N10-O11 -67°; C9-N10-O11-H23 94°; hydrogen bond O11-H···O1 2.25 Å	0.119
4	O1-C2-O3-C4 -4°; C2-O3-C4-N5 -80°; O1-C2-C9-N10 -7°; C2-C9-N10-O11 -64°; C9-N10-O11-H23 -117°; C15 on C16 equatorial; C22 on C21 equatorial	0.124
5	O1-C2-O3-C4 2°; C2-O3-C4-N5 100°; O1-C2-C9-N10 -146°; C2-C9-N10-O11 56°; C9-N10-O11-H23 -108°	0.154

O=C(Oc1nnsn1)[C@]1(N(O)CCO)C[C@@H]2COCO[C@@H]2C1

conformer	shape	ΔE (eV)
1	O1-C2-O3-C4 -6°; C2-O3-C4-N5 98°; O1-C2-C9-N10 -65°; C2-C9-N10-O11 178°; C9-N10-O11-H23 -119°; C15 on C16 axial; C22 on C21 equatorial	0.000
2	O1-C2-O3-C4 -7°; C2-O3-C4-N5 107°; O1-C2-C9-N10 121°; C2-C9-N10-O11 -173°; C9-N10-O11-H23 -122°; C15 on C16 axial; C22 on C21 equatorial	0.091
3	O1-C2-O3-C4 -8°; C2-O3-C4-N5 -85°; O1-C2-C9-N10 -68°; C2-C9-N10-O11 -176°; C9-N10-O11-H23 -123°; C15 on C16 axial; C22 on C21 equatorial; hydrogen bond O14-H···O11 2.00 Å	0.108
4	O1-C2-O3-C4 6°; C2-O3-C4-N5 75°; O1-C2-C9-N10 -97°; C2-C9-N10-O11 178°; C9-N10-O11-H23 113°; hydrogen bond O14-H···O11 2.07 Å	0.283
5	O1-C2-O3-C4 3°; C2-O3-C4-N5 84°; O1-C2-C9-N10 107°; C2-C9-N10-O11 -77°; C9-N10-O11-H23 119°; hydrogen bond O14-H···O11 1.97 Å	0.317

C=CC/C=C/C(=O)CN

conformer	shape	ΔE (eV)
1	C1-C2-C3-C4 -116°; C2-C3-C4-C5 9°; C4-C5-C6-O7 1°; C5-C6-C8-N9 180°; C6-C8-N9-H19 -57°	0.000
2	C1-C2-C3-C4 -117°; C2-C3-C4-C5 -117°; C4-C5-C6-O7 180°; C5-C6-C8-N9 -180°; C6-C8-N9-H19 -56°	0.005
3	C1-C2-C3-C4 -115°; C2-C3-C4-C5 -116°; C4-C5-C6-O7 1°; C5-C6-C8-N9 180°; C6-C8-N9-H19 59°	0.012
4	C1-C2-C3-C4 11°; C2-C3-C4-C5 -118°; C4-C5-C6-O7 -180°; C5-C6-C8-N9 -180°; C6-C8-N9-H19 -57°	0.012
5	C1-C2-C3-C4 -121°; C2-C3-C4-C5 121°; C4-C5-C6-O7 -3°; C5-C6-C8-N9 -180°; C6-C8-N9-H19 55°	0.020

O=C(C[C@](C#Cc1nn[nH]n1)(CS)CCl)Nc1ccncn1

conformer	shape	ΔE (eV)
1	O1-C2-C3-C4 -19°; C2-C3-C4-C5 -179°; C3-C4-C12-S13 50°; C4-C12-S13-H28 -88°; C3-C4-C14-Cl15 -176°	0.000
2	O1-C2-C3-C4 -15°; C2-C3-C4-C5 -172°; C3-C4-C12-S13 177°; C4-C12-S13-H28 88°; C3-C4-C14-Cl15 -51°	0.001
3	O1-C2-C3-C4 -93°; C2-C3-C4-C5 60°; C3-C4-C12-S13 -57°; C4-C12-S13-H28 173°; C3-C4-C14-Cl15 -180°	0.015
4	O1-C2-C3-C4 81°; C2-C3-C4-C5 59°; C3-C4-C12-S13 -56°; C4-C12-S13-H28 83°; C3-C4-C14-Cl15 -60°	0.042
5	O1-C2-C3-C4 -108°; C2-C3-C4-C5 -72°; C3-C4-C12-S13 -64°; C4-C12-S13-H28 -78°; C3-C4-C14-Cl15 -77°	0.049